## Heats of reaction, computed (gas phase, 298.15 K, machine-learned potential, ±0.6 kcal/mol)

reaction	type	ΔH (kcal/mol)	ΔG (kcal/mol)
NC1CCCCS1 + ClCl ⇌ NC1CCC(Cl)CS1 + Cl	chlorination of a saturated carbon	-31.9	-31.4
NC1CCCCS1 + ClCl ⇌ NC1SCCCC1Cl + Cl	chlorination of a saturated carbon	-30.4	-29.7
NC1CCCCS1 + OO ⇌ NC1CCCCS1=O + O	oxidation of the sulfur atom with hydrogen peroxide	-53.4	-51.9
NC1CCCNCCC1 + ClCl ⇌ NC1(Cl)CCCNCCC1 + Cl	chlorination of a saturated carbon	-36.3	-35.3
NC1CCCNCCC1 + ClCl ⇌ NC1CCCNC(Cl)CC1 + Cl	chlorination of a saturated carbon	-36.5	-35.9
NC1CCCOC1 + ClCl ⇌ NC1CCC(Cl)OC1 + Cl	chlorination of a saturated carbon	-34.4	-33.7
NC1CCCOC1 + ClCl ⇌ NC1CCCOC1Cl + Cl	chlorination of a saturated carbon	-34.8	-34.0
NC1CCCSCC1 + ClCl ⇌ NC1CCSC(Cl)CC1 + Cl	chlorination of a saturated carbon	-29.7	-29.0
NC1CCCSCC1 + ClCl ⇌ NC1CCCSC(Cl)C1 + Cl	chlorination of a saturated carbon	-28.6	-28.1
NC1CCCSCC1 + OO ⇌ NC1CCCS(=O)CC1 + O	oxidation of the sulfur atom with hydrogen peroxide	-52.1	-50.6
NC1CCN1CCO + C ⇌ CCN1CCC1N + CO	exchange of groups with methane	8.9	5.8
NC1CCN1CCO ⇌ C=CN1CCC1N + O	loss of water	7.1	-5.0
NC1CCN1CCO ⇌ NC1CCN1CC=O + [H][H]	loss of hydrogen from the alcohol	21.4	11.9
NC1CCN1CCO + ClCl ⇌ NC1CCN1C(Cl)CO + Cl	chlorination of a saturated carbon	-34.5	-33.8
NC1CCN1CCO + ClCl ⇌ NC1CC(Cl)N1CCO + Cl	chlorination of a saturated carbon	-33.7	-33.5
NC1CCN1CCO + C ⇌ CCO + CN1CCC1N	exchange of groups with methane	7.8	4.7
NC1CCNC1(Br)C=O + N ⇌ NC1CCNC1(N)C=O + Br	exchange of bromine for amino	5.9	6.4
NC1CCNC1(Br)C=O + NO ⇌ NC1CCNC1(Br)C=NO + O	oxime formation	-12.9	-11.3
NC1CCNC1(Br)C=O + C ⇌ C=O + CC1(Br)NCCC1N	exchange of groups with methane	7.0	6.3
NC1CCNC1(Br)C=O + C#N ⇌ N#CC(O)C1(Br)NCCC1N	addition of hydrogen cyanide to the carbonyl group	-15.2	-3.0
NC1CCNC1(Br)C=O + O ⇌ NC1CCNC1(Br)C(O)O	hydration of the carbonyl group	-11.1	1.6
NC1CCNC1(Br)C=O + ClCl ⇌ NC1CC(Cl)NC1(Br)C=O + Cl	chlorination of a saturated carbon	-32.1	-31.2
NC1CCNC1(Br)C=O ⇌ NC1=C(C=O)NCC1 + Br	loss of hydrogen bromide	9.8	-0.4
NC1CCNC1(Br)C=O + OO ⇌ NC1CCNC1(Br)C(=O)O + O	oxidation of the C(=O)-H group with hydrogen peroxide	-88.4	-85.8
NC1CCNCNC1 + ClCl ⇌ NC1CCNC(Cl)NC1 + Cl	chlorination of a saturated carbon	-36.9	-36.4
NC1CCNCNC1 + ClCl ⇌ NC1CNCNC(Cl)C1 + Cl	chlorination of a saturated carbon	-34.0	-33.3
NC1CCOCN1 + ClCl ⇌ NC1CC(Cl)OCN1 + Cl	chlorination of a saturated carbon	-33.9	-33.3
NC1CCOCN1 + ClCl ⇌ NC1(Cl)CCOCN1 + Cl	chlorination of a saturated carbon	-36.4	-35.5